## Computed geometry (gas phase, Å, at the energy minimum)

21
C7H12O2
H -0.4329 -1.2752 -0.9752
H 1.7502 -0.2275 -0.9857
H -1.9851 -0.7067 0.9468
H 0.4062 2.1126 -2.2019
C 1.2698 1.4209 0.2558
H -1.5206 1.5723 -0.7613
C -1.1653 0.7328 -1.3579
C 0.1890 1.0644 -2.0181
C -0.9145 -0.4846 0.9590
H -0.6055 -1.6983 2.7058
O 1.1804 -1.3346 1.7119
C -0.4465 -0.3057 -0.4719
H -0.4056 -2.5560 1.1673
C 0.8996 0.4291 -0.8081
H -1.9722 0.3713 -1.9919
H 1.6194 -2.0310 2.2019
H -0.7952 0.4466 1.5180
H 0.3542 0.4820 -2.9222
C -0.2173 -1.6117 1.6881
O 0.9357 2.5852 0.2456
H 1.8561 1.0142 1.0939

Structure: O=C[C@@H]1CC[C@@H]1CCO